## Effects of one substituent, calculated (isolated molecules, 298.15 K, machine-learned potential, ±0.5 kcal/mol)

### Bond dissociation enthalpy

substituent      molecule               product                       bond dissociation enthalpy (kcal/mol)
cyclopropyl      O=C(CO)OCC1CC1         O=[C]OCC1CC1 + [CH2]O         90.7
cyano            N#CCOC(=O)CO           N#CCO[C]=O + [CH2]O           92.0
carbamoyl        NC(=O)COC(=O)CO        NC(=O)CO[C]=O + [CH2]O        91.0
tert-butyl       CC(C)(C)COC(=O)CO      CC(C)(C)CO[C]=O + [CH2]O      90.8
ethyl            CCCOC(=O)CO            CCCO[C]=O + [CH2]O            90.7
formyl           O=CCOC(=O)CO           O=[C]OCC=O + [CH2]O           92.4
methyl           CCOC(=O)CO             CCO[C]=O + [CH2]O             90.8
methoxycarbonyl  COC(=O)COC(=O)CO       COC(=O)CO[C]=O + [CH2]O       92.3
methoxy          COCOC(=O)CO            COCO[C]=O + [CH2]O            89.7
nitro            O=C(CO)OC[N+](=O)[O-]  O=[C]OC[N+](=O)[O-] + [CH2]O  93.5
hydroxymethyl    O=C(CO)OCCO            O=[C]OCCO + [CH2]O            90.8
phenyl           O=C(CO)OCc1ccccc1      O=[C]OCc1ccccc1 + [CH2]O      90.7
dimethylamino    CN(C)COC(=O)CO         CN(C)CO[C]=O + [CH2]O         88.9
aminomethyl      NCCOC(=O)CO            NCCO[C]=O + [CH2]O            90.7
fluoro           O=C(CO)OCF             O=[C]OCF + [CH2]O             90.6
trifluoromethyl  O=C(CO)OCC(F)(F)F      O=[C]OCC(F)(F)F + [CH2]O      91.8
acetoxy          CC(=O)OCOC(=O)CO       CC(=O)OCO[C]=O + [CH2]O       90.9
isopropyl        CC(C)COC(=O)CO         CC(C)CO[C]=O + [CH2]O         90.7
carboxy          O=C(O)COC(=O)CO        O=[C]OCC(=O)O + [CH2]O        92.4
chloro           O=C(CO)OCCl            O=[C]OCCl + [CH2]O            91.2
vinyl            C=CCOC(=O)CO           C=CCO[C]=O + [CH2]O           90.8
ethynyl          C#CCOC(=O)CO           C#CCO[C]=O + [CH2]O           91.0
acetamido        CC(=O)NCOC(=O)CO       CC(=O)NCO[C]=O + [CH2]O       91.3
bromo            O=C(CO)OCBr            O=[C]OCBr + [CH2]O            91.4
methylsulfonyl   CS(=O)(=O)COC(=O)CO    CS(=O)(=O)CO[C]=O + [CH2]O    91.3
methylthio       CSCOC(=O)CO            CSCO[C]=O + [CH2]O            90.6
acetyl           CC(=O)COC(=O)CO        CC(=O)CO[C]=O + [CH2]O        92.3
hydroxy          O=C(CO)OCO             O=[C]OCO + [CH2]O             91.5
amino            NCOC(=O)CO             NCO[C]=O + [CH2]O             89.7
benzyl           O=C(CO)OCCc1ccccc1     O=[C]OCCc1ccccc1 + [CH2]O     90.9
H                COC(=O)CO              CO[C]=O + [CH2]O              91.1
mercapto         O=C(CO)OCS             O=[C]OCS + [CH2]O             91.4

substituent      molecule               product                          bond dissociation enthalpy (kcal/mol)
vinyl            C=CCC(C)(C)N           [CH2]C(C)(N)CC=C + [H]           101.8
hydroxymethyl    CC(C)(N)CCO            [CH2]C(C)(N)CCO + [H]            102.1
nitro            CC(C)(N)C[N+](=O)[O-]  [CH2]C(C)(N)C[N+](=O)[O-] + [H]  103.0
formyl           CC(C)(N)CC=O           [CH2]C(C)(N)CC=O + [H]           101.8
hydroxy          CC(C)(N)CO             [CH2]C(C)(N)CO + [H]             101.9
mercapto         CC(C)(N)CS             [CH2]C(C)(N)CS + [H]             102.3
acetamido        CC(=O)NCC(C)(C)N       [CH2]C(C)(N)CNC(C)=O + [H]       102.9
chloro           CC(C)(N)CCl            [CH2]C(C)(N)CCl + [H]            102.5
amino            CC(C)(N)CN             [CH2]C(C)(N)CN + [H]             101.8
fluoro           CC(C)(N)CF             [CH2]C(C)(N)CF + [H]             102.7
trifluoromethyl  CC(C)(N)CC(F)(F)F      [CH2]C(C)(N)CC(F)(F)F + [H]      102.3
H                CC(C)(C)N              [CH2]C(C)(C)N + [H]              101.7
carbamoyl        CC(C)(N)CC(N)=O        [CH2]C(C)(N)CC(N)=O + [H]        103.1
carboxy          CC(C)(N)CC(=O)O        [CH2]C(C)(N)CC(=O)O + [H]        102.5
bromo            CC(C)(N)CBr            [CH2]C(C)(N)CBr + [H]            102.2
benzyl           CC(C)(N)CCc1ccccc1     [CH2]C(C)(N)CCc1ccccc1 + [H]     102.1
cyano            CC(C)(N)CC#N           [CH2]C(C)(N)CC#N + [H]           102.2
methoxy          COCC(C)(C)N            [CH2]C(C)(N)COC + [H]            102.6
acetyl           CC(=O)CC(C)(C)N        [CH2]C(C)(N)CC(C)=O + [H]        101.7
methyl           CCC(C)(C)N             [CH2]C(C)(N)CC + [H]             101.4
ethynyl          C#CCC(C)(C)N           C#CCC([CH2])(C)N + [H]           102.9
dimethylamino    CN(C)CC(C)(C)N         [CH2]C(C)(N)CN(C)C + [H]         101.8
phenyl           CC(C)(N)Cc1ccccc1      [CH2]C(C)(N)Cc1ccccc1 + [H]      101.8
isopropyl        CC(C)CC(C)(C)N         [CH2]C(C)(N)CC(C)C + [H]         101.8
cyclopropyl      CC(C)(N)CC1CC1         [CH2]C(C)(N)CC1CC1 + [H]         101.8
tert-butyl       CC(C)(C)CC(C)(C)N      [CH2]C(C)(N)CC(C)(C)C + [H]      102.7
acetoxy          CC(=O)OCC(C)(C)N       [CH2]C(C)(N)COC(C)=O + [H]       102.5
methylsulfonyl   CC(C)(N)CS(C)(=O)=O    [CH2]C(C)(N)CS(C)(=O)=O + [H]    102.3
methoxycarbonyl  COC(=O)CC(C)(C)N       [CH2]C(C)(N)CC(=O)OC + [H]       101.8
ethyl            CCCC(C)(C)N            [CH2]C(C)(N)CCC + [H]            102.6
aminomethyl      CC(C)(N)CCN            [CH2]C(C)(N)CCN + [H]            101.8
methylthio       CSCC(C)(C)N            [CH2]C(C)(N)CSC + [H]            102.0

### Deprotonation enthalpy

substituent      molecule                          product                               deprotonation enthalpy (kcal/mol)
formyl           CN(CCc1ccccc1)C(=O)CC=O           CN(CCc1ccccc1)C(=O)[CH-]C=O           343.3
cyclopropyl      CN(CCc1ccccc1)C(=O)CC1CC1         CN(CCc1ccccc1)C(=O)[CH-]C1CC1         371.5
isopropyl        CC(C)CC(=O)N(C)CCc1ccccc1         CC(C)[CH-]C(=O)N(C)CCc1ccccc1         371.1
methylsulfonyl   CN(CCc1ccccc1)C(=O)CS(C)(=O)=O    CN(CCc1ccccc1)C(=O)[CH-]S(C)(=O)=O    346.1
acetyl           CC(=O)CC(=O)N(C)CCc1ccccc1        CC(=O)[CH-]C(=O)N(C)CCc1ccccc1        347.1
fluoro           CN(CCc1ccccc1)C(=O)CF             CN(CCc1ccccc1)C(=O)[CH-]F             373.1
acetoxy          CC(=O)OCC(=O)N(C)CCc1ccccc1       CC(=O)O[CH-]C(=O)N(C)CCc1ccccc1       369.9
methylthio       CSCC(=O)N(C)CCc1ccccc1            CS[CH-]C(=O)N(C)CCc1ccccc1            362.0
ethyl            CCCC(=O)N(C)CCc1ccccc1            CC[CH-]C(=O)N(C)CCc1ccccc1            372.0
methoxycarbonyl  COC(=O)CC(=O)N(C)CCc1ccccc1       COC(=O)[CH-]C(=O)N(C)CCc1ccccc1       349.2
methoxy          COCC(=O)N(C)CCc1ccccc1            CO[CH-]C(=O)N(C)CCc1ccccc1            371.7
cyano            CN(CCc1ccccc1)C(=O)CC#N           CN(CCc1ccccc1)C(=O)[CH-]C#N           343.2
hydroxymethyl    CN(CCc1ccccc1)C(=O)CCO            CN(CCc1ccccc1)C(=O)[CH-]CO            366.3
H                CC(=O)N(C)CCc1ccccc1              [CH2-]C(=O)N(C)CCc1ccccc1             373.5
nitro            CN(CCc1ccccc1)C(=O)C[N+](=O)[O-]  CN(CCc1ccccc1)C(=O)[CH-][N+](=O)[O-]  337.2
tert-butyl       CN(CCc1ccccc1)C(=O)CC(C)(C)C      CN(CCc1ccccc1)C(=O)[CH-]C(C)(C)C      369.5
acetamido        CC(=O)NCC(=O)N(C)CCc1ccccc1       CC(=O)N[CH-]C(=O)N(C)CCc1ccccc1       361.2
bromo            CN(CCc1ccccc1)C(=O)CBr            CN(CCc1ccccc1)C(=O)[CH-]Br            364.8
hydroxy          CN(CCc1ccccc1)C(=O)CO             CN(CCc1ccccc1)C(=O)[CH-]O             370.8
carboxy          CN(CCc1ccccc1)C(=O)CC(=O)O        CN(CCc1ccccc1)C(=O)[CH-]C(=O)O        340.3
methyl           CCC(=O)N(C)CCc1ccccc1             C[CH-]C(=O)N(C)CCc1ccccc1             373.8
mercapto         CN(CCc1ccccc1)C(=O)CS             CN(CCc1ccccc1)C(=O)[CH-]S             362.7
carbamoyl        CN(CCc1ccccc1)C(=O)CC(N)=O        CN(CCc1ccccc1)C(=O)[CH-]C(N)=O        348.3
vinyl            C=CCC(=O)N(C)CCc1ccccc1           C=C[CH-]C(=O)N(C)CCc1ccccc1           358.2
ethynyl          C#CCC(=O)N(C)CCc1ccccc1           C#C[CH-]C(=O)N(C)CCc1ccccc1           356.6
dimethylamino    CN(C)CC(=O)N(C)CCc1ccccc1         CN(C)[CH-]C(=O)N(C)CCc1ccccc1         372.5
chloro           CN(CCc1ccccc1)C(=O)CCl            CN(CCc1ccccc1)C(=O)[CH-]Cl            364.3
trifluoromethyl  CN(CCc1ccccc1)C(=O)CC(F)(F)F      CN(CCc1ccccc1)C(=O)[CH-]C(F)(F)F      355.1
amino            CN(CCc1ccccc1)C(=O)CN             CN(CCc1ccccc1)C(=O)[CH-]N             372.1
aminomethyl      CN(CCc1ccccc1)C(=O)CCN            CN(CCc1ccccc1)C(=O)[CH-]CN            369.1